Bond dissociation enthalpy by substituent (calculated, isolated molecules, 298.15 K, ±0.5 kcal/mol):

substituent: molecule, product, bond dissociation enthalpy (kcal/mol)
- carbamoyl: CC(=O)Oc1cncc(C(N)=O)c1, CC(=O)Oc1[c]c(C(N)=O)cnc1 + [H], 110.6
- methyl: CC(=O)Oc1cncc(C)c1, CC(=O)Oc1[c]c(C)cnc1 + [H], 112.8
- ethynyl: C#Cc1cncc(OC(C)=O)c1, C#Cc1[c]c(OC(C)=O)cnc1 + [H], 115.5
- nitro: CC(=O)Oc1cncc([N+](=O)[O-])c1, CC(=O)Oc1[c]c([N+](=O)[O-])cnc1 + [H], 115.9
- fluoro: CC(=O)Oc1cncc(F)c1, CC(=O)Oc1[c]c(F)cnc1 + [H], 117.0

- aminomethyl: CC1CCN(CN)C1, CC1[CH]N(CN)CC1 + [H], 90.2
- ethyl: CCN1CCC(C)C1, CCN1[CH]C(C)CC1 + [H], 90.9
- formyl: CC1CCN(C=O)C1, CC1[CH]N(C=O)CC1 + [H], 91.7
- methoxy: CON1CCC(C)C1, CON1[CH]C(C)CC1 + [H], 92.7
- acetamido: CC(=O)NN1CCC(C)C1, CC(=O)NN1[CH]C(C)CC1 + [H], 92.7